Calculated positions (Å) and forces (eV/Å, ±0.009), one bond to hydrogen stretched or pressed. Atoms in the order of the SMILES, hydrogens last

molecule	bond	relaxed length (Å)	length (Å)	force on H, away from its neighbour (eV/Å)	energy above the relaxed shape (eV)
O=C(F)/C=C\[C@H](O)CCl	O7–H13	0.962	1.059	-3.511	0.190

## O=C(F)/C=C\[C@H](O)CCl

atom x y z Fx Fy Fz
O1 -2.119 0.625 -0.524 0.011 0.001 -0.040
C2 -1.475 0.757 -1.513 -0.016 -0.004 0.054
F3 -2.061 1.172 -2.653 0.000 0.000 -0.008
C4 -0.041 0.524 -1.718 -0.011 0.005 -0.009
C5 0.805 0.282 -0.710 0.054 -0.001 -0.001
C6 0.483 0.185 0.750 -0.024 -0.004 0.138
O7 1.699 0.435 1.427 -0.457 -0.453 3.319
C8 -0.052 -1.206 1.059 0.003 -0.003 -0.023
Cl9 -0.336 -1.359 2.816 -0.005 0.002 0.009
H10 0.316 0.583 -2.734 -0.001 -0.004 0.005
H11 1.854 0.135 -0.939 -0.003 -0.004 -0.001
H12 -0.280 0.916 1.024 -0.012 -0.001 -0.002
H13 1.521 0.278 2.459 0.477 0.470 -3.449
H14 0.673 -1.969 0.787 -0.003 0.004 0.004
H15 -1.001 -1.374 0.562 -0.012 -0.009 0.004